Bonds broken and formed (calculated, isolated molecules, 298.15 K, bond dissociation enthalpies in kJ/mol, ±2 kJ/mol):

CC(=O)N1CCOC(O)C1 + hydrogen sulfide (S) -> CC(=O)N1CCOC(S)C1 + water (O): ΔH -2.8 kJ/mol
  broken: C-O in CC(=O)N1CCOC(O)C1 423.0, S-H in hydrogen sulfide (S) 380.5
  formed: C-S in CC(=O)N1CCOC(S)C1 309.9, O-H in water (O) 496.4

CC(=O)N1CCOC(S(C)(=O)=O)C1 + ammonia (N) -> CS(N)(=O)=O + CC(=O)N1CCOCC1: ΔH -4.9 kJ/mol
  broken: S-C in CC(=O)N1CCOC(S(C)(=O)=O)C1 282.7, N-H in ammonia (N) 448.6
  formed: S-N in CS(N)(=O)=O 328.2, C-H in CC(=O)N1CCOCC1 408.0

CC(=O)NC1CN(Cl)CCO1 + hydrogen bromide (Br) -> CC(=O)Br + NC1CN(Cl)CCO1: ΔH 39.5 kJ/mol
  broken: C-N in CC(=O)NC1CN(Cl)CCO1 396.7, Br-H in hydrogen bromide (Br) 364.7
  formed: C-Br in CC(=O)Br 290.0, N-H in NC1CN(Cl)CCO1 431.9